Geometry, calculated (gas phase, Å, at the energy minimum):

24
C11H12S
C -2.1015 -0.6575 -1.5505
H -1.6541 -3.5288 -1.1425
S -3.0244 -1.6779 -0.4323
C 2.7967 1.9881 0.3227
C -0.4552 0.0608 0.1703
C -0.8843 0.0124 -1.1011
H -1.0624 -0.4233 0.9280
H -0.3244 0.5093 -1.8856
H -2.0760 0.2046 -3.4744
H 1.5355 1.3234 -1.2651
H -3.4756 -0.9663 -3.1285
H 0.2666 0.3180 2.7001
H 3.5054 2.4532 -0.3482
H -2.3373 -3.7373 0.4817
C 3.0113 2.0306 1.6987
C 1.6796 1.3500 -0.1941
C 0.9784 0.7867 2.0329
C -1.8555 -3.0357 -0.1952
H 2.2545 1.4515 3.6217
H 3.8837 2.5280 2.0975
H -0.9268 -2.6872 0.2485
C -2.5791 -0.4687 -2.7919
C 0.7468 0.7404 0.6548
C 2.0979 1.4256 2.5526

Structure: C=C(/C=C/c1ccccc1)SC

31
C17H13N
C 3.2549 1.1422 0.2752
H -1.0883 3.1254 2.0833
H -4.8650 -0.4864 -1.0994
C 2.7193 -0.3890 -1.4971
C -1.7048 -1.1787 1.0122
C 4.0537 -0.4155 -1.8840
H 4.3584 -1.0252 -2.7228
H -0.8218 -1.3720 1.6051
C -2.5256 -2.2299 0.6369
C 2.2957 0.3950 -0.4197
C -3.9834 -0.6729 -0.5038
H 0.2739 -0.3612 -0.5572
H 6.0324 0.3178 -1.4859
C 4.9929 0.3386 -1.1916
H -3.3920 1.3849 -0.4144
C 0.8747 0.3968 -0.0673
H -2.7485 2.3077 2.0118
H 5.3143 1.6949 0.4423
N -5.1978 -3.9403 -0.8544
C -4.5146 -3.0638 -0.5280
C -3.1575 0.3728 -0.1160
C -2.0124 0.1352 0.6458
C -1.6975 2.2919 1.7616
C -1.1556 1.2655 1.0831
H 0.8455 2.0535 1.2298
H 2.9622 1.7366 1.1295
H 1.9896 -0.9777 -2.0381
C 0.2700 1.2596 0.7675
C -3.6679 -1.9780 -0.1266
C 4.5871 1.1149 -0.1085
H -2.2920 -3.2428 0.9308

Structure: C=C(/C=C/c1ccccc1)c1ccc(C#N)cc1

31
C17H13N
C 2.5412 0.4568 -0.3710
C 0.6658 1.5571 -1.7059
N -4.6897 -0.4061 2.1212
C -0.5036 1.3661 0.5000
C -1.6046 0.5373 -1.4712
C 0.9274 -1.4641 -0.3617
C -0.4950 1.1444 -0.8795
C -2.6826 0.3602 0.6705
C 1.4060 -1.8798 2.3438
H -0.5448 2.4056 -3.2223
H -0.0674 -3.4369 2.2090
H 1.5999 -2.0420 3.3947
H 3.5935 0.5530 -0.1262
H 2.7595 2.0513 -1.6715
H 0.7555 -1.3140 -1.4187
C 2.0468 1.3574 -1.2410
C -1.5857 0.9802 1.2731
C -2.6932 0.1441 -0.7077
C 2.0935 -0.8859 1.6593
C 0.4708 -2.6653 1.6773
H -3.5422 -0.3401 -1.1681
H 2.8192 -0.2742 2.1801
H -1.5981 0.3428 -2.5348
C 1.8398 -0.6437 0.3061
C -3.7938 -0.0635 1.4716
H 1.2835 2.5322 -3.4778
C 0.4549 2.1966 -2.8697
H -1.5861 1.1464 2.3405
H 0.3520 1.8310 0.9690
H -0.4666 -3.0833 -0.2086
C 0.2442 -2.4634 0.3195

Structure: C=C(/C=C\c1ccccc1)c1ccc(C#N)cc1

29
C12H16O
H 2.7559 1.6897 -0.5422
H 3.7066 0.3112 0.0265
O -1.7176 -1.2426 -2.3722
H 0.2263 -0.2215 -1.1532
H 0.3099 2.6509 1.9956
C 1.7971 0.5150 1.0155
C -1.6588 -0.0381 -0.2846
C -0.3387 0.2052 -0.3338
H -1.1605 2.3957 0.9122
C -2.6197 -1.9058 -3.1434
H -2.2362 -2.3298 -4.0526
H 1.3341 -1.5848 0.6457
H 2.7397 -1.3152 1.6812
H 3.4066 0.9321 2.3775
C -0.1808 2.0683 1.2316
H 1.1069 -1.0778 2.3194
C 0.3910 0.9915 0.6737
C 1.7384 -0.9566 1.4387
H -4.4619 -0.9239 -0.6284
C -3.7018 -1.1507 -1.3549
H -4.7431 -2.3285 -2.9695
H 1.8122 1.2610 3.0569
H -2.2468 0.3210 0.5508
C 2.6989 0.6506 -0.2176
C -3.8488 -1.8827 -2.5734
C 2.4148 1.3243 2.1508
C -2.3903 -0.7832 -1.2777
H 2.5239 2.3746 1.8805
H 2.3426 0.0499 -1.0532

Structure: C=C(/C=C/c1ccco1)C(C)(C)C

29
C12H16O
H 0.5437 3.4811 -0.0512
H 0.2966 -0.6766 -3.0834
H -0.5686 1.0894 2.6589
H -2.5418 0.4980 -0.5556
H 1.7866 2.4055 -0.7060
C -0.0673 1.9187 2.1596
C -0.0527 -0.5951 -2.0617
C -0.9354 -3.7459 -0.3656
H -0.7842 2.7305 2.0344
H -1.1747 -1.7096 0.5561
H 1.0743 -0.4829 1.5618
H 0.7302 2.2697 2.8151
C -0.3916 -1.8721 -1.4679
H 2.3490 0.7336 1.7146
C 0.5276 1.4881 0.8236
C -1.8345 0.8686 0.1739
C -0.8808 -2.3229 -0.2745
C 1.2492 2.6878 0.1984
C -0.0864 0.6256 -1.5041
C -0.4828 -4.0624 -1.6040
H -2.2196 1.1400 1.1456
H 1.9771 3.0874 0.9054
C -0.5387 0.9763 -0.1366
H 1.9854 0.0213 0.1374
H 0.2609 1.4485 -2.1182
H -0.3480 -4.9918 -2.1250
O -0.1473 -2.9431 -2.2892
H -1.2724 -4.4372 0.3860
C 1.5459 0.3694 1.0721

Structure: C=C(/C=C\c1ccco1)C(C)(C)C

21
C10H9NO
C 1.7766 -0.0914 -2.4842
C -0.1441 0.2855 0.7328
H -1.7266 -2.0160 0.6162
C -2.2581 -1.0944 0.8606
C -1.3119 -0.1085 1.5058
H 3.9398 2.0528 -1.2448
C -1.5220 0.3907 2.7318
H 1.3004 -0.7773 -3.1624
N -4.3081 -1.7057 2.3655
C 3.1787 1.3630 -1.5584
H -0.8206 1.0941 3.1576
H -2.6344 -0.6890 -0.0806
C 2.9891 0.6356 -2.6860
H -0.4809 -0.8638 -1.0170
H -2.3821 0.1118 3.3226
C -3.4038 -1.4386 1.6973
O 2.1752 1.1441 -0.6682
H 0.5252 0.9925 1.2070
H 3.6301 0.6202 -3.5489
C 1.3209 0.2511 -1.2444
C 0.1566 -0.1567 -0.5024

Structure: C=C(/C=C/c1ccco1)CC#N